# Binding of pairs of molecules (calculated, isolated molecules, best geometry found, against the relaxed molecules far apart, from a machine-learned potential, ±0.004 eV)

pair: energy gained on contact (eV)
Br[C@@H]1CSCS1 with CBr (bromomethane): 0.176
CC(=O)[C@@H](C)Cl with ClC(Cl)Cl (chloroform): 0.230
F[C@@H]1C[C@@H]1Br with c1cnc[nH]1: 0.247
C=C[N+](=O)[O-] with CCO (ethanol): 0.259

16
Br[C@@H]1CSCS1 and CBr, energy gained on contact 0.176 eV
Br -2.424 1.119 0.235
C -0.606 1.693 -0.199
C -0.180 1.118 -1.535
S 1.598 1.377 -1.653
C 1.882 0.630 -0.040
S 0.555 1.167 1.088
H -0.664 2.776 -0.223
H -0.411 0.055 -1.579
H -0.668 1.637 -2.357
H 2.832 0.989 0.346
H 1.883 -0.455 -0.113
C -0.835 -2.393 1.383
Br -0.091 -2.680 -0.384
H -1.313 -1.422 1.377
H -0.015 -2.421 2.088
H -1.543 -3.191 1.567

18
CC(=O)[C@@H](C)Cl and ClC(Cl)Cl, energy gained on contact 0.230 eV
C -0.809 -0.867 -1.881
C -0.780 -0.140 -0.568
O -0.902 -0.706 0.496
C -0.629 1.379 -0.613
C -0.834 2.038 0.727
Cl 1.026 1.715 -1.229
H -0.743 -1.936 -1.709
H -1.750 -0.636 -2.385
H 0.001 -0.533 -2.524
H -1.302 1.779 -1.371
H -1.840 1.827 1.085
H -0.124 1.646 1.451
H -0.702 3.113 0.638
Cl 2.252 -2.062 -0.078
C 1.764 -1.736 1.585
Cl 2.358 -0.162 2.105
Cl 2.331 -3.007 2.661
H 0.684 -1.712 1.611

18
F[C@@H]1C[C@@H]1Br and c1cnc[nH]1, energy gained on contact 0.247 eV
F -0.284 1.027 1.866
C 0.618 0.050 2.170
C 1.117 -0.801 1.052
C 0.170 -1.370 2.075
Br -1.634 -1.745 1.604
H 1.261 0.347 2.985
H 0.712 -0.587 0.073
H 2.143 -1.136 1.072
H 0.533 -2.074 2.806
C -0.175 1.596 -1.458
C 0.391 0.975 -2.537
N -0.224 -0.234 -2.777
C -1.149 -0.336 -1.852
N -1.169 0.749 -1.035
H 0.029 2.528 -0.966
H 1.198 1.326 -3.156
H -1.824 -1.164 -1.723
H -1.713 0.849 -0.197